# Conformers, computed (isolated molecules, atoms numbered as in the SMILES, hydrogens last, machine-learned potential, ±0.4 kJ/mol)

## CSCOC(=N)Cc1ccc([N+](=O)[O-])cc1

conformer  shape                                                                                   relative energy (kJ/mol)
1          C1-S2-C3-O4 70°; S2-C3-O4-C5 180°; C3-O4-C5-N6 -1°; O4-C5-C7-C8 -179°; C5-C7-C8-C9 90°  0.00
2          C1-S2-C3-O4 70°; S2-C3-O4-C5 179°; C3-O4-C5-N6 0°; O4-C5-C7-C8 179°; C5-C7-C8-C9 91°    0.00
3          C1-S2-C3-O4 -71°; S2-C3-O4-C5 106°; C3-O4-C5-N6 12°; O4-C5-C7-C8 77°; C5-C7-C8-C9 98°   0.05
4          C1-S2-C3-O4 71°; S2-C3-O4-C5 -172°; C3-O4-C5-N6 -4°; O4-C5-C7-C8 -64°; C5-C7-C8-C9 83°  0.34
5          C1-S2-C3-O4 71°; S2-C3-O4-C5 178°; C3-O4-C5-N6 2°; O4-C5-C7-C8 75°; C5-C7-C8-C9 -69°    2.85

## CSCOC(=N)Cc1ccccc1

conformer  shape                                                                                    relative energy (kJ/mol)
1          C1-S2-C3-O4 63°; S2-C3-O4-C5 78°; C3-O4-C5-N6 15°; O4-C5-C7-C8 63°; C5-C7-C8-C9 58°      0.00
2          C1-S2-C3-O4 -69°; S2-C3-O4-C5 -179°; C3-O4-C5-N6 1°; O4-C5-C7-C8 -179°; C5-C7-C8-C9 89°  0.94
3          C1-S2-C3-O4 -90°; S2-C3-O4-C5 93°; C3-O4-C5-N6 1°; O4-C5-C7-C8 -178°; C5-C7-C8-C9 95°    1.10
4          C1-S2-C3-O4 70°; S2-C3-O4-C5 -169°; C3-O4-C5-N6 -6°; O4-C5-C7-C8 -65°; C5-C7-C8-C9 -91°  3.55

## CSCOC(C)=N

conformer  shape                                                   relative energy (kJ/mol)
1          C1-S2-C3-O4 -69°; S2-C3-O4-C5 -177°; C3-O4-C5-C6 -180°  0.00
2          C1-S2-C3-O4 -65°; S2-C3-O4-C5 -77°; C3-O4-C5-C6 -176°   8.15
3          C1-S2-C3-O4 68°; S2-C3-O4-C5 -179°; C3-O4-C5-C6 178°    11.79
4          C1-S2-C3-O4 -179°; S2-C3-O4-C5 -177°; C3-O4-C5-C6 180°  12.17
5          C1-S2-C3-O4 -86°; S2-C3-O4-C5 92°; C3-O4-C5-C6 -179°    15.48

## C[Si](C)(C)CC(=N)OCC(N)=O

conformer  shape                                                                                                                         relative energy (kJ/mol)
1          C1-Si2-C5-C6 57°; Si2-C5-C6-N7 -96°; C5-C6-O8-C9 178°; C6-O8-C9-C10 90°; O8-C9-C10-N11 -57°; hydrogen bond N11-H···N7 2.08 Å  0.00
2          C1-Si2-C5-C6 -179°; Si2-C5-C6-N7 96°; C5-C6-O8-C9 178°; C6-O8-C9-C10 -172°; O8-C9-C10-N11 8°                                  2.06
3          C1-Si2-C5-C6 57°; Si2-C5-C6-N7 92°; C5-C6-O8-C9 169°; C6-O8-C9-C10 91°; O8-C9-C10-N11 -59°; hydrogen bond N11-H···N7 2.08 Å   2.23
4          C1-Si2-C5-C6 178°; Si2-C5-C6-N7 91°; C5-C6-O8-C9 178°; C6-O8-C9-C10 -178°; O8-C9-C10-N11 3°                                   2.42

## C[Si](C)(C)CC(=N)OCC1CCC1

conformer  shape                                                                                           relative energy (kJ/mol)
1          C1-Si2-C5-C6 180°; Si2-C5-C6-N7 94°; C5-C6-O8-C9 177°; C6-O8-C9-C10 -177°; O8-C9-C10-C11 70°    0.00
2          C1-Si2-C5-C6 -172°; Si2-C5-C6-N7 -82°; C5-C6-O8-C9 -178°; C6-O8-C9-C10 86°; O8-C9-C10-C11 72°   1.72
3          C1-Si2-C5-C6 61°; Si2-C5-C6-N7 91°; C5-C6-O8-C9 175°; C6-O8-C9-C10 -96°; O8-C9-C10-C11 75°      2.20
4          C1-Si2-C5-C6 -58°; Si2-C5-C6-N7 -92°; C5-C6-O8-C9 -180°; C6-O8-C9-C10 -179°; O8-C9-C10-C11 49°  2.51
5          C1-Si2-C5-C6 179°; Si2-C5-C6-N7 94°; C5-C6-O8-C9 178°; C6-O8-C9-C10 180°; O8-C9-C10-C11 -70°    2.59

## C[Si](C)(C)CC(=N)OCC=O

conformer  shape                                                                                           relative energy (kJ/mol)
1          C1-Si2-C5-C6 -56°; Si2-C5-C6-N7 94°; C5-C6-O8-C9 179°; C6-O8-C9-C10 -69°; O8-C9-C10-O11 176°    0.00
2          C1-Si2-C5-C6 173°; Si2-C5-C6-N7 89°; C5-C6-O8-C9 175°; C6-O8-C9-C10 69°; O8-C9-C10-O11 -176°    0.04
3          C1-Si2-C5-C6 61°; Si2-C5-C6-N7 93°; C5-C6-O8-C9 -177°; C6-O8-C9-C10 75°; O8-C9-C10-O11 5°       3.37
4          C1-Si2-C5-C6 178°; Si2-C5-C6-N7 91°; C5-C6-O8-C9 177°; C6-O8-C9-C10 -178°; O8-C9-C10-O11 -175°  4.47